**Calculated geometry and vibrations (isolated molecules, Å, at the energy minimum)**

CC[C@@H](C=O)CCCl, C6H11ClO

19
CC[C@@H](C=O)CCCl
C -0.9887 -1.0273 0.6870
C -1.2291 -1.7741 -0.6189
C -0.0454 1.0385 -0.4823
O 2.2356 -0.6042 -0.4580
H 0.2086 0.4958 1.5813
H -1.0828 1.3769 -0.4750
H 0.1518 0.5886 -1.4569
C 1.4549 -0.7487 0.4524
H -1.8962 -0.5035 0.9896
H -2.0008 -2.5314 -0.4932
H -0.3235 -2.2740 -0.9643
C 0.8676 2.2401 -0.3531
H 1.6609 -1.4885 1.2491
H -0.7641 -1.7416 1.4826
C 0.1543 -0.0036 0.6075
H 1.9114 1.9502 -0.2963
H -1.5542 -1.0981 -1.4081
Cl 0.5100 3.1750 1.1360
H 0.7296 2.9300 -1.1794

Frequencies (harmonic, cm-1): 48, 86, 97, 125, 192, 227, 233, 317, 343, 400, 547, 631, 698, 769, 790, 880, 920, 974, 975, 1019, 1057, 1108, 1122, 1176, 1189, 1251, 1285, 1301, 1328, 1373, 1384, 1406, 1425, 1433, 1472, 1497, 1500, 1509, 1516, 1775, 2913, 3022, 3038, 3041, 3047, 3080, 3094, 3106, 3116, 3125, 3168
Zero-point energy: 101.7 kcal/mol
Entropy at 298.15 K (vibrations below 60 cm^-1 counted as 60): 406.3 J/(mol K)
Rotational constants (GHz): 2.542, 0.943, 0.807

CC[C@@H](C=O)CCN, C6H13NO

21
CC[C@@H](C=O)CCN
C -2.0187 -0.3050 -0.4931
H 1.9826 -1.0210 -1.2128
H 2.2322 -1.4657 0.4721
C -0.2566 1.6444 1.2560
C -0.6280 0.2387 -0.7875
H -0.1150 -0.4577 -1.4549
H 1.8456 1.3984 -0.5502
H -1.6251 -2.3090 -0.6120
O -1.0892 2.4418 0.8946
H -0.7183 1.1883 -1.3171
C 1.7062 0.6124 0.1964
H -2.5147 0.3437 0.2279
H -2.6137 -0.2775 -1.4116
C 2.3809 -0.6733 -0.2613
H 2.1957 0.9621 1.1093
H 0.2530 1.7795 2.2296
N -1.9231 -1.6449 0.0913
C 0.2046 0.4452 0.4684
H 3.4523 -0.5248 -0.3870
H 0.0788 -0.4204 1.1291
H -2.8295 -1.9553 0.4128

Frequencies (harmonic, cm-1): 47, 84, 99, 135, 202, 218, 247, 270, 327, 371, 390, 502, 667, 767, 800, 839, 894, 927, 950, 993, 1014, 1029, 1086, 1103, 1147, 1161, 1190, 1264, 1295, 1325, 1334, 1357, 1384, 1404, 1419, 1424, 1431, 1478, 1496, 1507, 1515, 1526, 1660, 1774, 2903, 3000, 3018, 3024, 3038, 3043, 3063, 3086, 3098, 3117, 3122, 3502, 3589
Zero-point energy: 118.2 kcal/mol
Entropy at 298.15 K (vibrations below 60 cm^-1 counted as 60): 407.2 J/(mol K)
Rotational constants (GHz): 2.053, 1.615, 1.030

CC[C@@H](C=O)N(C)C, C6H13NO

21
CC[C@@H](C=O)N(C)C
C -0.2719 2.1733 1.3186
H 0.5497 2.7248 0.8595
H -0.9740 1.2767 -0.5078
H 1.7066 -1.4639 1.4790
H 0.0344 1.8755 2.3193
C 0.6540 -0.4168 -2.0722
H -0.7070 -2.5936 -1.4039
N 0.4480 -0.9894 -0.7555
H 0.6890 -1.2187 -2.8082
H -0.9438 -2.1570 0.2894
C -0.6405 0.9557 0.4809
C 0.8444 -0.7819 1.5791
H 1.4432 0.5855 0.1096
H -1.4705 0.4256 0.9483
O 0.2097 -0.7198 2.6032
H -0.1420 0.2799 -2.3713
H -1.6690 -1.1660 -0.9883
H 1.6048 0.1127 -2.0977
H -1.1163 2.8535 1.4150
C 0.5374 0.0013 0.3148
C -0.7862 -1.7572 -0.7115

Frequencies (harmonic, cm-1): 72, 92, 110, 192, 219, 238, 253, 266, 296, 334, 387, 449, 533, 649, 791, 800, 897, 947, 1011, 1055, 1075, 1091, 1122, 1131, 1158, 1195, 1220, 1287, 1316, 1339, 1372, 1382, 1413, 1416, 1447, 1475, 1486, 1490, 1503, 1507, 1514, 1519, 1526, 1778, 2946, 2960, 2973, 3004, 3039, 3046, 3076, 3078, 3092, 3114, 3122, 3124, 3132
Zero-point energy: 117.3 kcal/mol
Entropy at 298.15 K (vibrations below 60 cm^-1 counted as 60): 401.5 J/(mol K)
Rotational constants (GHz): 2.632, 1.564, 1.203

CC[C@@H](O)C=O, C4H8O2

14
CC[C@@H](O)C=O
H -1.4804 -1.4313 1.1201
H -0.6320 0.1208 -1.3838
H -0.6614 -2.1244 -0.2785
C 0.5972 0.2476 0.3570
C -1.3366 -1.3354 0.0436
O 1.5252 -0.7186 -0.0558
C 1.1082 1.6290 0.0464
H 2.2829 -0.2309 -0.4042
O 2.1783 1.8128 -0.4840
H 0.4651 0.1959 1.4476
H -2.2996 -1.4851 -0.4409
H 0.4516 2.4708 0.3186
H -1.4391 0.8212 0.0176
C -0.7595 0.0277 -0.3036

Frequencies (harmonic, cm-1): 98, 126, 220, 265, 309, 388, 412, 486, 729, 797, 833, 950, 980, 1017, 1097, 1156, 1194, 1277, 1298, 1338, 1379, 1398, 1418, 1447, 1485, 1505, 1517, 1772, 2965, 2978, 3032, 3044, 3080, 3119, 3140, 3729
Zero-point energy: 74.3 kcal/mol
Entropy at 298.15 K (vibrations below 60 cm^-1 counted as 60): 340.8 J/(mol K)
Rotational constants (GHz): 8.071, 2.180, 1.855

CCC[C@@H](C=O)C1CC1, C8H14O

23
CCC[C@@H](C=O)C1CC1
H -1.7022 -1.9553 -0.8887
H -0.6642 3.3234 1.3698
C -0.8038 2.3856 1.9072
H -0.2330 -0.2162 -1.9170
H 0.8955 -1.3881 0.6720
C 1.6631 0.4022 -1.3305
C 0.3371 -1.3787 -0.2547
H -0.4793 2.5376 2.9356
C -0.8503 -2.2938 -0.3169
H 2.2967 -0.3938 -1.7649
C 0.4044 -2.6387 -1.0721
O 2.0948 1.5216 -1.1963
H -0.1507 0.3428 1.8191
H 1.0081 -3.4539 -0.7049
C 0.2674 -0.0407 -0.9543
H -1.0922 -2.8783 0.5569
C -0.0297 1.2592 1.2380
H 0.3842 -2.5377 -2.1477
H -1.5620 0.7417 -0.1711
C -0.5075 1.0282 -0.1905
H -0.4388 1.9677 -0.7424
H 1.0347 1.4983 1.2316
H -1.8723 2.1669 1.9219

Frequencies (harmonic, cm-1): 60, 79, 96, 110, 153, 210, 242, 273, 308, 327, 411, 509, 692, 736, 777, 803, 837, 868, 899, 910, 943, 966, 1012, 1046, 1054, 1072, 1078, 1139, 1147, 1164, 1203, 1207, 1228, 1274, 1282, 1319, 1340, 1354, 1405, 1415, 1417, 1432, 1475, 1482, 1502, 1508, 1515, 1517, 1776, 2916, 2983, 3031, 3034, 3040, 3072, 3088, 3110, 3116, 3142, 3147, 3162, 3229, 3242
Zero-point energy: 128.5 kcal/mol
Entropy at 298.15 K (vibrations below 60 cm^-1 counted as 60): 419.1 J/(mol K)
Rotational constants (GHz): 2.038, 1.125, 0.796

CCC[C@@H](C=O)[C@@H]1CO1, C7H12O2

21
CCC[C@@H](C=O)[C@@H]1CO1
H -2.4484 1.3377 -2.5832
O -0.9865 -2.1992 -2.1626
H -0.6707 1.1972 -3.0223
H 0.2660 -0.1742 3.3033
O -1.0763 1.7590 -1.0106
C -0.0105 -1.7812 -1.5885
C 0.0719 -0.4438 -0.8964
C 0.4321 -0.6702 0.5767
H -0.1559 1.2710 1.2894
H 1.2794 1.2653 3.3312
H -2.0658 -0.0572 -0.5488
C -1.4350 1.1496 -2.2566
H -0.3892 -1.2090 1.0595
H 1.5268 1.1546 0.8447
C 0.7149 0.6171 1.3399
H 0.9066 -2.3962 -1.5206
H 0.8881 0.1152 -1.3692
C -1.1999 0.3342 -1.0723
H 1.3075 -1.3240 0.6346
C 1.0785 0.3416 2.7910
H 1.9665 -0.2875 2.8610

Frequencies (harmonic, cm-1): 67, 72, 81, 101, 168, 189, 247, 271, 305, 342, 416, 501, 684, 746, 812, 862, 873, 903, 919, 964, 1018, 1033, 1066, 1093, 1125, 1148, 1160, 1170, 1209, 1247, 1274, 1290, 1324, 1342, 1351, 1406, 1414, 1420, 1467, 1492, 1501, 1509, 1517, 1538, 1775, 2915, 3011, 3018, 3034, 3040, 3054, 3088, 3111, 3116, 3119, 3137, 3213
Zero-point energy: 113.3 kcal/mol
Entropy at 298.15 K (vibrations below 60 cm^-1 counted as 60): 419.1 J/(mol K)
Rotational constants (GHz): 2.153, 1.097, 0.772